## Conformers, computed (isolated molecules, atoms numbered as in the SMILES, hydrogens last, machine-learned potential, ±0.1 kcal/mol)

### CO/C=C\[C@H](C=O)[C@H]1CO1

{"conformer": "1", "shape": "C1-O2-C3-C4 -169°; C3-C4-C5-C6 -88°; C4-C5-C6-O7 -133°; C4-C5-C8-C9 -35°", "delta_e_kcal_per_mol": 0.00}
{"conformer": "2", "shape": "C1-O2-C3-C4 -165°; C3-C4-C5-C6 -96°; C4-C5-C6-O7 -119°; C4-C5-C8-C9 -147°", "delta_e_kcal_per_mol": 0.36}
{"conformer": "3", "shape": "C1-O2-C3-C4 -172°; C3-C4-C5-C6 -90°; C4-C5-C6-O7 -122°; C4-C5-C8-C9 -147°", "delta_e_kcal_per_mol": 0.38}
{"conformer": "4", "shape": "C1-O2-C3-C4 167°; C3-C4-C5-C6 -153°; C4-C5-C6-O7 -25°; C4-C5-C8-C9 84°", "delta_e_kcal_per_mol": 0.58}
{"conformer": "5", "shape": "C1-O2-C3-C4 -164°; C3-C4-C5-C6 46°; C4-C5-C6-O7 -145°; C4-C5-C8-C9 -145°", "delta_e_kcal_per_mol": 0.64}

### CO/C=C/[C@H](C=O)CC#N

{"conformer": "1", "shape": "C1-O2-C3-C4 1°; C3-C4-C5-C6 -118°; C4-C5-C6-O7 -119°; C4-C5-C8-C9 -64°", "delta_e_kcal_per_mol": 0.00}
{"conformer": "2", "shape": "C1-O2-C3-C4 0°; C3-C4-C5-C6 -114°; C4-C5-C6-O7 -132°; C4-C5-C8-C9 51°", "delta_e_kcal_per_mol": 0.47}
{"conformer": "3", "shape": "C1-O2-C3-C4 -1°; C3-C4-C5-C6 -115°; C4-C5-C6-O7 -106°; C4-C5-C8-C9 -173°", "delta_e_kcal_per_mol": 0.96}
{"conformer": "4", "shape": "C1-O2-C3-C4 0°; C3-C4-C5-C6 34°; C4-C5-C6-O7 -111°; C4-C5-C8-C9 -167°", "delta_e_kcal_per_mol": 2.03}
{"conformer": "5", "shape": "C1-O2-C3-C4 -2°; C3-C4-C5-C6 36°; C4-C5-C6-O7 -133°; C4-C5-C8-C9 57°", "delta_e_kcal_per_mol": 2.11}

### CO/C=C\[C@H](C=O)CC#N

{"conformer": "1", "shape": "C1-O2-C3-C4 -159°; C3-C4-C5-C6 -120°; C4-C5-C6-O7 -120°; C4-C5-C8-C9 -63°", "delta_e_kcal_per_mol": 0.00}
{"conformer": "2", "shape": "C1-O2-C3-C4 -162°; C3-C4-C5-C6 -104°; C4-C5-C6-O7 -119°; C4-C5-C8-C9 -63°", "delta_e_kcal_per_mol": 0.07}
{"conformer": "3", "shape": "C1-O2-C3-C4 -171°; C3-C4-C5-C6 48°; C4-C5-C6-O7 -143°; C4-C5-C8-C9 -61°", "delta_e_kcal_per_mol": 0.40}
{"conformer": "4", "shape": "C1-O2-C3-C4 148°; C3-C4-C5-C6 38°; C4-C5-C6-O7 -143°; C4-C5-C8-C9 54°", "delta_e_kcal_per_mol": 0.51}
{"conformer": "5", "shape": "C1-O2-C3-C4 -171°; C3-C4-C5-C6 -96°; C4-C5-C6-O7 -132°; C4-C5-C8-C9 52°", "delta_e_kcal_per_mol": 0.74}

### CO/C=C\[C@H](C=O)CCO

{"conformer": "1", "shape": "C1-O2-C3-C4 163°; C3-C4-C5-C6 -143°; C4-C5-C6-O7 -8°; C4-C5-C8-C9 -62°; C5-C8-C9-O10 -58°", "delta_e_kcal_per_mol": 0.00}
{"conformer": "2", "shape": "C1-O2-C3-C4 165°; C3-C4-C5-C6 -141°; C4-C5-C6-O7 132°; C4-C5-C8-C9 -59°; C5-C8-C9-O10 -58°", "delta_e_kcal_per_mol": 1.34}
{"conformer": "3", "shape": "C1-O2-C3-C4 -169°; C3-C4-C5-C6 -111°; C4-C5-C6-O7 -124°; C4-C5-C8-C9 41°; C5-C8-C9-O10 49°; hydrogen bond O10-H···O7 2.09 Å", "delta_e_kcal_per_mol": 1.61}
{"conformer": "4", "shape": "C1-O2-C3-C4 -170°; C3-C4-C5-C6 -91°; C4-C5-C6-O7 -118°; C4-C5-C8-C9 -159°; C5-C8-C9-O10 -52°; hydrogen bond O10-H···O7 2.14 Å", "delta_e_kcal_per_mol": 1.86}
{"conformer": "5", "shape": "C1-O2-C3-C4 -167°; C3-C4-C5-C6 -106°; C4-C5-C6-O7 152°; C4-C5-C8-C9 175°; C5-C8-C9-O10 49°; hydrogen bond O10-H···O7 2.19 Å", "delta_e_kcal_per_mol": 2.85}

### CO/C=C/[C@H](C=O)OC(C)=O

{"conformer": "1", "shape": "C1-O2-C3-C4 0°; C3-C4-C5-C6 -118°; C4-C5-C6-O7 -109°; C4-C5-O8-C9 -170°; C5-O8-C9-C10 -174°", "delta_e_kcal_per_mol": 0.00}
{"conformer": "2", "shape": "C1-O2-C3-C4 -1°; C3-C4-C5-C6 31°; C4-C5-C6-O7 -112°; C4-C5-O8-C9 -165°; C5-O8-C9-C10 -174°", "delta_e_kcal_per_mol": 1.41}
{"conformer": "3", "shape": "C1-O2-C3-C4 1°; C3-C4-C5-C6 113°; C4-C5-C6-O7 -118°; C4-C5-O8-C9 -167°; C5-O8-C9-C10 -173°", "delta_e_kcal_per_mol": 1.80}
{"conformer": "4", "shape": "C1-O2-C3-C4 173°; C3-C4-C5-C6 -117°; C4-C5-C6-O7 -109°; C4-C5-O8-C9 -170°; C5-O8-C9-C10 -173°", "delta_e_kcal_per_mol": 2.39}
{"conformer": "5", "shape": "C1-O2-C3-C4 0°; C3-C4-C5-C6 17°; C4-C5-C6-O7 40°; C4-C5-O8-C9 -78°; C5-O8-C9-C10 178°", "delta_e_kcal_per_mol": 2.73}

### CO/C=C/[C@H](C=O)P(C)C

{"conformer": "1", "shape": "C1-O2-C3-C4 0°; C3-C4-C5-C6 -139°; C4-C5-C6-O7 -20°; C4-C5-P8-C9 42°", "delta_e_kcal_per_mol": 0.00}
{"conformer": "2", "shape": "C1-O2-C3-C4 0°; C3-C4-C5-C6 -117°; C4-C5-C6-O7 149°; C4-C5-P8-C9 80°", "delta_e_kcal_per_mol": 1.32}
{"conformer": "3", "shape": "C1-O2-C3-C4 0°; C3-C4-C5-C6 -134°; C4-C5-C6-O7 -19°; C4-C5-P8-C9 -75°", "delta_e_kcal_per_mol": 1.50}
{"conformer": "4", "shape": "C1-O2-C3-C4 -155°; C3-C4-C5-C6 -139°; C4-C5-C6-O7 -20°; C4-C5-P8-C9 43°", "delta_e_kcal_per_mol": 2.63}